Reaction enthalpies from bond strengths (computed, isolated molecules, 298.15 K, bond dissociation enthalpies in kJ/mol, from a machine-learned potential, ±2 kJ/mol)

CC(C)(C)CC(C=O)CO + methane, C -> CCC(C=O)CO + isobutane, CC(C)C: ΔH 15.4 kJ/mol
  broken: C-C in CC(C)(C)CC(C=O)CO 355.8, C-H in methane, C 438.0
  formed: C-C in CCC(C=O)CO 373.5, C-H in isobutane, CC(C)C 404.9